**Interaction energies (calculated, gas phase, molecules kept rigid in the shapes that they have in contact, zero with the same shapes far apart, machine-learned potential, ±0.1 kcal/mol)**

NCSCF and trimethylamine (CN(C)C), H···N

distance (Å)  interaction energy (kcal/mol)
1.72          -2.9
1.92          -5.9
2.12          -6.6
2.32          -6.2
2.52          -5.4
2.82          -4.2
3.12          -3.1
3.62          -1.8
4.12          -1.1
5.12          -0.5
6.12          -0.2
8.12          -0.1

CC(=O)OCN and hydrogen sulfide (S), O···S

distance (Å)  interaction energy (kcal/mol)
3.08          -1.7
3.28          -3.4
3.48          -3.8
3.68          -3.6
3.88          -3.1
4.18          -2.4
4.48          -1.8
4.98          -1.1
5.48          -0.7
6.48          -0.3
7.48          -0.2
9.48          -0.1

CS[SiH2]C[SiH3] and methyl formate (COC=O), S···C

distance (Å)  interaction energy (kcal/mol)
3.24          -3.1
3.44          -4.5
3.64          -4.9
3.84          -4.7
4.04          -4.2
4.34          -3.4
4.64          -2.6
5.14          -1.7
5.64          -1.1
6.64          -0.5
7.64          -0.3
9.64          -0.1

COC1C=C1 and ethane (CC), O···C

distance (Å)  interaction energy (kcal/mol)
3.04          -1.0
3.24          -1.9
3.44          -2.1
3.64          -2.0
3.84          -1.7
4.14          -1.3
4.44          -1.0
4.94          -0.6
5.44          -0.3
6.44          -0.1
7.44          -0.1
9.44          0.0

C=NCC(N)=O and trimethylamine (CN(C)C), H···N

distance (Å)  interaction energy (kcal/mol)
1.61          -2.6
1.81          -6.7
2.01          -7.6
2.21          -7.1
2.41          -6.1
2.71          -4.5
3.01          -3.2
3.51          -1.8
4.01          -1.0
5.01          -0.4
6.01          -0.2
8.01          -0.1

COCCC=N and toluene (Cc1ccccc1), C···C

distance (Å)  interaction energy (kcal/mol)
3.13          -2.7
3.33          -5.1
3.53          -5.6
3.73          -5.3
3.93          -4.7
4.23          -3.6
4.53          -2.6
5.03          -1.5
5.53          -0.9
6.53          -0.3
7.53          -0.1
9.53          0.0